Distorted molecules: calculated positions (nm), displacements from the relaxed shape (nm), forces (kJ/mol/nm, ±9) and work on the way back, half of force times distance (kJ/mol); atoms in the order of the SMILES, hydrogens last

**C=CCO/C=C/CC**

atom x y z dx dy dz Fx Fy Fz work
C1 0.0877 -0.0245 -0.3859 0.0078 -0.0008 0.0006 -467 -44 -1213 2.2
C2 -0.0228 -0.0520 -0.3212 0.0059 -0.0007 -0.0064 -1403 433 2776 13.2
C3 -0.0410 -0.0408 -0.1674 -0.0040 0.0044 -0.0015 1496 -1565 -911 5.8
O4 0.0879 -0.0058 -0.1133 0.0002 0.0017 -0.0013 -708 -268 -2666 -1.4
C5 0.0961 0.0012 0.0154 0.0027 0.0003 -0.0078 -4312 -704 3861 21.0
C6 -0.0101 -0.0213 0.1050 -0.0058 0.0005 -0.0063 2628 562 962 10.5
C7 0.0076 -0.0061 0.2643 -0.0089 0.0010 0.0053 5907 -1295 -3655 36.6
C8 -0.0706 0.0969 0.3186 0.0028 -0.0035 -0.0011 -4122 1931 -375 8.9
H9 0.0826 -0.0337 -0.4936 0.0047 -0.0033 0.0007 411 140 19 -0.7
H10 0.1727 0.0142 -0.3368 0.0007 0.0080 0.0022 853 19 310 -0.7
H11 -0.1177 -0.0718 -0.3669 0.0028 0.0093 -0.0028 -108 -425 -603 1.3
H12 -0.1162 0.0292 -0.1372 -0.0023 0.0025 -0.0017 -311 743 28 -1.3
H13 -0.0741 -0.1397 -0.1238 -0.0075 0.0032 0.0021 456 756 -493 1.0
H14 0.1881 0.0323 0.0518 -0.0047 0.0026 -0.0033 1579 462 497 3.9
H15 -0.1079 -0.0572 0.0785 -0.0045 -0.0070 0.0002 -124 73 -406 0.0
H16 0.1288 0.0185 0.2836 0.0076 0.0020 0.0047 -2813 -599 -548 12.6
H17 -0.0031 -0.1031 0.3056 0.0008 -0.0007 -0.0028 -431 -787 614 0.8
H18 -0.0499 0.1951 0.2743 0.0012 -0.0028 -0.0022 -251 -283 -46 -0.3
H19 -0.1808 0.0688 0.3050 -0.0024 -0.0097 0.0051 1096 732 -270 5.6
H20 -0.0684 0.1081 0.4215 -0.0083 0.0013 -0.0061 620 121 2120 9.0

Sum of the work: 127.8 kJ/mol. Energy above the relaxed shape: 132.6 kJ/mol

**C1N=NN[C@@H]1[C@@H]1CO1**

atom x y z dx dy dz Fx Fy Fz work
C1 -0.0300 -0.1568 -0.0488 -0.0009 -0.0030 0.0013 119 1208 -203 2.0
N2 -0.1761 -0.1587 -0.0376 0.0010 0.0017 0.0019 -25 -1805 -2682 4.1
N3 -0.2172 -0.0997 0.0583 -0.0030 -0.0011 -0.0036 94 1580 2515 5.5
N4 -0.1080 -0.0477 0.1353 -0.0009 -0.0009 0.0019 159 -1049 -905 0.5
C5 0.0085 -0.0402 0.0419 0.0002 -0.0004 -0.0018 -161 -1239 2090 1.6
C6 0.0151 0.0890 -0.0238 -0.0013 -0.0041 0.0021 597 2104 -959 5.7
C7 0.1446 0.1555 -0.0485 -0.0001 -0.0029 0.0017 -1140 1251 -954 2.6
O8 0.0633 0.2009 0.0585 0.0036 -0.0007 0.0020 -588 -765 -98 0.9
H9 0.0069 -0.2515 -0.0150 -0.0036 -0.0021 0.0011 268 -456 174 -0.1
H10 -0.0012 -0.1378 -0.1521 -0.0007 0.0003 0.0016 -61 -260 -1 0.0
H11 -0.1362 0.0343 0.1830 -0.0023 -0.0034 0.0013 -147 868 326 1.1
H12 0.1000 -0.0590 0.1014 0.0000 -0.0006 0.0021 -429 85 -418 0.5
H13 -0.0687 0.1166 -0.0898 -0.0012 -0.0007 0.0008 367 -136 392 0.0
H14 0.1538 0.2301 -0.1299 -0.0004 0.0016 0.0021 -98 -653 381 0.1
H15 0.2349 0.1111 -0.0191 -0.0008 0.0021 -0.0006 1045 -733 343 1.3

Sum of the work: 25.8 kJ/mol. Energy above the relaxed shape: 25.7 kJ/mol

**N#CC[C@@H](O)[C@H](O)CC(=O)O**

atom x y z dx dy dz Fx Fy Fz work
N1 -0.1050 0.0768 -0.3121 -0.0016 0.0112 0.0024 -258 2206 -1522 -10.7
C2 -0.0890 -0.0093 -0.2401 0.0037 0.0174 0.0056 329 -3937 1647 29.0
C3 -0.0867 -0.1373 -0.1588 -0.0077 0.0047 -0.0017 2796 884 -568 8.2
C4 -0.0981 -0.1051 -0.0152 0.0049 0.0049 -0.0054 -7319 -4766 436 30.8
O5 -0.1321 -0.2376 0.0532 -0.0096 -0.0021 0.0018 -299 83 -5016 3.2
C6 -0.0022 -0.0495 0.0611 -0.0149 -0.0110 0.0024 10893 4954 2058 105.9
O7 -0.0226 -0.0450 0.2019 -0.0019 -0.0037 0.0053 147 42 266 -0.5
C8 0.0293 0.1054 0.0172 -0.0041 0.0010 0.0061 1820 -3026 -3981 17.4
C9 0.1475 0.1714 0.0818 0.0052 -0.0016 -0.0069 -2383 -3852 2700 12.4
O10 0.2089 0.1376 0.1788 0.0124 0.0088 -0.0085 1028 -2496 1842 12.4
O11 0.1634 0.2837 0.0394 -0.0105 -0.0084 0.0029 4361 8951 -1490 62.6
H12 0.0122 -0.1902 -0.1507 -0.0075 -0.0038 0.0195 -304 696 -1253 12.4
H13 -0.1507 -0.2121 -0.2040 0.0018 0.0047 -0.0175 -690 283 557 4.8
H14 -0.1896 -0.0555 0.0089 0.0032 -0.0076 0.0087 -855 991 -348 6.6
H15 -0.1079 -0.2163 0.1364 0.0052 0.0043 -0.0098 948 421 4430 18.3
H16 0.1140 -0.0994 0.0405 0.0100 -0.0026 -0.0012 -3027 661 454 16.3
H17 0.0549 0.0003 0.2489 0.0005 0.0036 0.0053 -1237 -853 -1504 5.8
H18 -0.0613 0.1551 0.0246 -0.0031 -0.0073 0.0005 -1383 1495 479 3.2
H19 0.0581 0.1155 -0.1062 -0.0008 0.0057 -0.0115 -859 -515 3240 19.8
H20 0.2517 0.3322 0.1012 0.0092 0.0021 0.0082 -3708 -2221 -2430 29.4

Sum of the work: 387.4 kJ/mol. Energy above the relaxed shape: 413.0 kJ/mol

**C#C[C@@H]1COC(=O)[C@@H]1[C@H]1CO1**

atom x y z dx dy dz Fx Fy Fz work
C1 -0.2282 0.0723 0.1657 0.0010 0.0006 -0.0053 -728 387 1781 5.0
C2 -0.1642 0.0169 0.0796 0.0122 -0.0024 0.0034 -1368 197 -142 8.8
C3 -0.1150 -0.0502 -0.0404 -0.0040 -0.0037 -0.0037 1405 155 2042 6.9
C4 -0.1110 -0.2020 -0.0115 -0.0047 -0.0033 0.0059 936 -1150 -3245 9.9
O5 0.0104 -0.2318 0.0601 -0.0009 -0.0078 -0.0006 -155 1609 461 6.3
C6 0.0872 -0.1216 0.0541 -0.0116 -0.0003 0.0059 6796 184 743 37.3
O7 0.2106 -0.1177 0.0989 0.0054 0.0022 -0.0034 -6044 -312 -1568 14.0
C8 0.0338 -0.0126 -0.0448 -0.0056 0.0030 -0.0010 1165 -2843 4 7.5
C9 0.0789 0.1210 -0.0048 -0.0036 -0.0023 0.0044 684 -1997 -3686 7.0
C10 0.1923 0.1851 -0.0585 -0.0094 0.0042 0.0114 7899 -921 -3023 56.3
O11 0.0737 0.2140 -0.1120 0.0028 -0.0043 0.0033 -2228 1828 -1134 8.9
H12 -0.2828 0.1100 0.2557 -0.0064 -0.0085 0.0019 952 -451 -1507 2.6
H13 -0.1697 -0.0200 -0.1246 -0.0078 -0.0001 0.0046 -771 77 -1130 -0.4
H14 -0.0928 -0.2590 -0.1139 0.0038 -0.0092 -0.0006 -917 988 1849 6.8
H15 -0.1958 -0.2394 0.0427 -0.0043 -0.0016 0.0055 -201 -130 110 -0.8
H16 0.0860 -0.0410 -0.1423 0.0116 -0.0024 0.0025 -818 414 1010 4.0
H17 0.0559 0.1640 0.0779 0.0056 0.0040 -0.0097 -2232 1857 5225 27.9
H18 0.2725 0.1268 -0.1401 0.0133 0.0052 -0.0002 -2354 962 2186 13.4
H19 0.2664 0.2623 -0.0147 0.0108 0.0038 0.0027 -2021 -854 25 12.5

Sum of the work: 233.8 kJ/mol. Energy above the relaxed shape: 241.9 kJ/mol

**COCC(=O)SCN**

atom x y z dx dy dz Fx Fy Fz work
C1 -0.2324 -0.1189 -0.0118 0.0014 0.0022 -0.0001 -1533 -662 -405 1.8
O2 -0.2297 0.0192 -0.0072 -0.0009 -0.0012 0.0009 766 1130 345 0.9
C3 -0.1433 0.0675 0.0943 0.0036 -0.0006 -0.0004 -1355 -977 933 2.3
C4 0.0029 0.0693 0.0609 0.0017 -0.0014 0.0011 -1104 164 -1690 2.0
O5 0.0866 0.0855 0.1428 0.0004 0.0027 -0.0021 1575 136 1721 1.3
S6 0.0351 0.0618 -0.1117 -0.0011 0.0020 0.0013 321 -91 -558 0.6
C7 0.2217 0.0747 -0.1043 0.0025 0.0018 -0.0042 -1285 -1486 3537 10.4
N8 0.2878 -0.0399 -0.0443 -0.0007 -0.0011 -0.0012 42 1670 266 1.1
H9 -0.2977 -0.1465 -0.0959 -0.0004 0.0019 -0.0006 222 32 326 0.1
H10 -0.2742 -0.1590 0.0799 0.0024 0.0013 -0.0010 -191 -164 263 0.5
H11 -0.1380 -0.1637 -0.0269 -0.0034 0.0006 -0.0003 1247 -363 -244 2.2
H12 -0.1575 0.0102 0.1909 0.0007 -0.0003 0.0039 226 374 -910 1.8
H13 -0.1771 0.1677 0.1152 -0.0011 -0.0036 0.0003 180 472 7 0.9
H14 0.2501 0.0892 -0.1999 -0.0014 -0.0002 0.0027 937 491 -2968 4.7
H15 0.2403 0.1597 -0.0418 0.0007 -0.0024 -0.0003 170 497 78 0.5
H16 0.2619 -0.0456 0.0542 0.0008 0.0053 0.0009 39 -300 -544 1.0
H17 0.2697 -0.1222 -0.0959 0.0011 0.0020 -0.0027 -256 -923 -156 0.9

Sum of the work: 33.0 kJ/mol. Energy above the relaxed shape: 32.0 kJ/mol

**CBC[SiH3]**

atom x y z dx dy dz Fx Fy Fz work
C1 0.0043 0.0295 -0.1891 -0.0005 -0.0017 0.0013 1031 250 -1133 1.2
B2 -0.0376 -0.0701 -0.0787 -0.0038 -0.0047 -0.0048 1319 826 1059 7.0
C3 0.0470 -0.0738 0.0544 -0.0019 0.0025 -0.0018 282 -1740 -626 1.9
Si4 -0.0161 0.0429 0.1767 0.0011 -0.0079 -0.0013 -461 1988 2069 9.5
H5 0.0913 0.0967 -0.1667 0.0042 -0.0023 0.0015 -818 -549 146 1.0
H6 -0.0806 0.0917 -0.2193 0.0003 0.0027 0.0062 132 -126 -231 0.9
H7 0.0399 -0.0285 -0.2794 0.0054 0.0021 -0.0035 -632 460 620 2.3
H8 -0.1333 -0.1356 -0.0829 0.0003 -0.0048 0.0013 -647 -429 -252 -0.8
H9 0.1541 -0.0492 0.0433 -0.0002 0.0015 0.0003 -400 -72 -140 0.0
H10 0.0378 -0.1752 0.0996 -0.0022 -0.0026 -0.0073 164 539 -82 0.6
H11 -0.1637 0.0311 0.2099 -0.0032 0.0029 0.0048 616 -171 -265 1.9
H12 0.0048 0.1860 0.1343 0.0056 -0.0011 0.0108 -150 -471 -209 1.3
H13 0.0582 0.0490 0.3129 0.0012 0.0075 0.0077 -433 -505 -956 5.8

Sum of the work: 32.5 kJ/mol. Energy above the relaxed shape: 32.1 kJ/mol